## Isomers of C9H8ClF3, computed (isolated molecules, 298.15 K, ±2 kJ/mol)

isomer,enthalpy above the lowest of these (kJ/mol)
FC(F)(F)c1ccc(CCCl)cc1,0
FC(F)C[C@@H](F)c1ccc(Cl)cc1,43